Reaction enthalpies from bond strengths (calculated, isolated molecules, 298.15 K, bond dissociation enthalpies in kJ/mol, ±2 kJ/mol):

CC(=O)C(=O)Cc1ccccc1 + Cl (hydrogen chloride) → CC(=O)C(=O)C(Cl)c1ccccc1 + [H][H] (hydrogen); broken C-H in CC(=O)C(=O)Cc1ccccc1 344.0, Cl-H in Cl (hydrogen chloride) 431.1; formed C-Cl in CC(=O)C(=O)C(Cl)c1ccccc1 262.3, H-H in [H][H] (hydrogen) 435.4; ΔH 775.1 - 697.7 = 77.4 kJ/mol

CC(=O)C(=O)O (pyruvic acid) + Cl (hydrogen chloride) → CC(=O)Cl (acetyl chloride) + O=CO (formic acid); broken C-C in CC(=O)C(=O)O (pyruvic acid) 338.9, Cl-H in Cl (hydrogen chloride) 431.1; formed C-Cl in CC(=O)Cl (acetyl chloride) 352.4, C-H in O=CO (formic acid) 411.6; ΔH 770.0 - 764.0 = 6.0 kJ/mol